Relaxed molecules: computed positions (Å); atoms in the order of the SMILES, hydrogens last

C=CCc1nccc(-c2ccncc2)n1

atom	x (Å)	y (Å)	z (Å)
C1	3.618	-0.951	-2.005
C2	3.415	-1.108	-0.700
C3	2.986	0.000	0.220
C4	1.638	-0.307	0.811
N5	1.612	-1.153	1.847
C6	0.404	-1.452	2.325
C7	-0.762	-0.922	1.798
C8	-0.629	-0.044	0.726
C9	-1.794	0.583	0.063
C10	-1.682	1.074	-1.235
C11	-2.798	1.638	-1.837
N12	-3.989	1.753	-1.242
C13	-4.083	1.291	0.005
C14	-3.031	0.702	0.694
N15	0.578	0.255	0.230
H16	3.491	0.014	-2.480
H17	3.918	-1.778	-2.631
H18	3.539	-2.083	-0.243
H19	3.701	0.097	1.038
H20	2.928	0.938	-0.326
H21	0.373	-2.143	3.157
H22	-1.726	-1.200	2.194
H23	-0.739	1.009	-1.756
H24	-2.734	2.018	-2.848
H25	-5.049	1.399	0.482
H26	-3.182	0.367	1.710

Bonds of each atom but hydrogen, with their lengths:
C1: C2 1.330, H16 1.083, H17 1.080
C2: C1 1.330, C3 1.503, H18 1.084
C3: C2 1.503, C4 1.504, H19 1.091, H20 1.087
C4: C3 1.504, N5 1.338, N15 1.333
N5: C4 1.338, C6 1.333
C6: N5 1.333, C7 1.385, H21 1.082
C7: C6 1.385, C8 1.392, H22 1.079
C8: C7 1.392, C9 1.480, N15 1.339
C9: C8 1.480, C10 1.392, C14 1.394
C10: C9 1.392, C11 1.388, H23 1.079
C11: C10 1.388, N12 1.336, H24 1.082
N12: C11 1.336, C13 1.333
C13: N12 1.333, C14 1.389, H25 1.083
C14: C9 1.394, C13 1.389, H26 1.080
N15: C4 1.333, C8 1.339

Angles: C1–C2–C3 124°, C2–C3–C4 110°, C3–C4–N5 117°, C3–C4–N15 117°, N5–C4–N15 126°, C4–N5–C6 116°, N5–C6–C7 123°, C6–C7–C8 117°, C7–C8–C9 122°, C7–C8–N15 121°, C9–C8–N15 117°, C8–C9–C10 120°, C8–C9–C14 122°, C10–C9–C14 118°, C9–C10–C11 119°, C10–C11–N12 124°, C11–N12–C13 117°, N12–C13–C14 124°, C9–C14–C13 119°, C4–N15–C8 117°

OCO/C=C\c1ccc(F)cc1

atom	x (Å)	y (Å)	z (Å)
O1	-0.619	-1.678	-3.727
C2	-1.587	-1.219	-2.838
O3	-1.030	-0.702	-1.649
C4	-0.417	-1.642	-0.871
C5	0.217	-1.360	0.273
C6	0.420	-0.070	0.930
C7	-0.136	1.136	0.479
C8	0.100	2.327	1.156
C9	0.897	2.309	2.286
F10	1.126	3.462	2.938
C11	1.463	1.144	2.766
C12	1.216	-0.038	2.083
H13	-0.084	-0.930	-4.003
H14	-2.174	-0.401	-3.249
H15	-2.223	-2.076	-2.617
H16	-0.465	-2.656	-1.246
H17	0.648	-2.218	0.770
H18	-0.756	1.142	-0.401
H19	-0.325	3.259	0.818
H20	2.078	1.169	3.653
H21	1.650	-0.959	2.448

Bonds of each atom but hydrogen, with their lengths:
O1: C2 1.392, H13 0.960
C2: O1 1.392, O3 1.411, H14 1.087, H15 1.090
O3: C2 1.411, C4 1.366
C4: O3 1.366, C5 1.338, H16 1.082
C5: C4 1.338, C6 1.462, H17 1.081
C6: C5 1.462, C7 1.402, C12 1.401
C7: C6 1.402, C8 1.390, H18 1.076
C8: C7 1.390, C9 1.383, H19 1.079
C9: C8 1.383, F10 1.344, C11 1.381
F10: C9 1.344
C11: C9 1.381, C12 1.387, H20 1.080
C12: C6 1.401, C11 1.387, H21 1.082

Angles: O1–C2–O3 113°, C2–O3–C4 114°, O3–C4–C5 124°, C4–C5–C6 129°, C5–C6–C7 124°, C5–C6–C12 118°, C7–C6–C12 118°, C6–C7–C8 121°, C7–C8–C9 119°, C8–C9–F10 119°, C8–C9–C11 122°, F10–C9–C11 119°, C9–C11–C12 118°, C6–C12–C11 122°

C4=C5 Z: O3 and C6 on the same side

C/C(=C\c1ccc(F)cc1)C1CC1

atom	x (Å)	y (Å)	z (Å)
C1	-0.867	0.492	1.447
C2	0.498	0.058	0.999
C3	0.812	-0.225	-0.278
C4	-0.060	-0.155	-1.461
C5	0.056	-1.143	-2.446
C6	-0.733	-1.128	-3.588
C7	-1.640	-0.097	-3.747
F8	-2.409	-0.071	-4.849
C9	-1.771	0.915	-2.815
C10	-0.974	0.881	-1.676
C11	1.552	-0.084	2.032
C12	1.525	0.732	3.301
C13	1.273	-0.743	3.363
H14	-0.920	1.576	1.565
H15	-1.632	0.193	0.735
H16	-1.117	0.054	2.414
H17	1.816	-0.587	-0.473
H18	0.772	-1.942	-2.307
H19	-0.653	-1.895	-4.344
H20	-2.476	1.714	-2.989
H21	-1.049	1.686	-0.960
H22	2.537	-0.277	1.629
H23	2.468	1.107	3.671
H24	0.684	1.390	3.455
H25	2.045	-1.378	3.766
H26	0.264	-1.074	3.561

Bonds of each atom but hydrogen, with their lengths:
C1: C2 1.501, H14 1.092, H15 1.087, H16 1.091
C2: C1 1.501, C3 1.345, C11 1.483
C3: C2 1.345, C4 1.471, H17 1.085
C4: C3 1.471, C5 1.400, C10 1.398
C5: C4 1.400, C6 1.388, H18 1.082
C6: C5 1.388, C7 1.382, H19 1.080
C7: C6 1.382, F8 1.344, C9 1.382
F8: C7 1.344
C9: C7 1.382, C10 1.391, H20 1.080
C10: C4 1.398, C9 1.391, H21 1.080
C11: C2 1.483, C12 1.509, C13 1.511, H22 1.082
C12: C11 1.509, C13 1.498, H23 1.080, H24 1.079
C13: C11 1.511, C12 1.498, H25 1.078, H26 1.080

Angles: C1–C2–C3 124°, C1–C2–C11 118°, C3–C2–C11 118°, C2–C3–C4 128°, C3–C4–C5 119°, C3–C4–C10 123°, C5–C4–C10 118°, C4–C5–C6 122°, C5–C6–C7 118°, C6–C7–F8 119°, C6–C7–C9 122°, F8–C7–C9 119°, C7–C9–C10 119°, C4–C10–C9 121°, C2–C11–C12 121°, C2–C11–C13 122°, C12–C11–C13 59°, C11–C12–C13 60°, C11–C13–C12 60°

C2=C3 E: C11 and C4 on opposite sides

C[C@H](CCN)OC(=O)C[C@@H]1CO1

atom	x (Å)	y (Å)	z (Å)
C1	-0.073	-1.227	-2.665
C2	-0.499	-0.339	-1.514
C3	-0.809	1.078	-1.950
C4	-1.410	1.973	-0.874
N5	-0.409	2.455	0.072
O6	0.589	-0.267	-0.557
C7	0.667	-1.259	0.333
O8	-0.094	-2.194	0.391
C9	1.817	-1.046	1.286
C10	1.342	-0.507	2.612
C11	0.040	-0.830	3.188
O12	0.278	0.446	2.565
H13	0.178	-2.223	-2.309
H14	-0.884	-1.314	-3.387
H15	0.794	-0.797	-3.166
H16	-1.356	-0.776	-1.001
H17	-1.525	0.998	-2.773
H18	0.096	1.543	-2.344
H19	-2.243	1.437	-0.398
H20	-1.840	2.847	-1.365
H21	-0.821	3.154	0.675
H22	-0.100	1.706	0.678
H23	2.310	-2.004	1.449
H24	2.528	-0.348	0.847
H25	2.138	-0.237	3.296
H26	-0.082	-0.786	4.262
H27	-0.631	-1.480	2.645

Bonds of each atom but hydrogen, with their lengths:
C1: C2 1.515, H13 1.087, H14 1.089, H15 1.090
C2: C1 1.515, C3 1.515, O6 1.451, H16 1.090
C3: C2 1.515, C4 1.523, H17 1.094, H18 1.091
C4: C3 1.523, N5 1.459, H19 1.099, H20 1.091
N5: C4 1.459, H21 1.011, H22 1.012
O6: C2 1.451, C7 1.335
C7: O6 1.335, O8 1.207, C9 1.509
O8: C7 1.207
C9: C7 1.509, C10 1.508, H23 1.090, H24 1.089
C10: C9 1.508, C11 1.460, O12 1.429, H25 1.084
C11: C10 1.460, O12 1.440, H26 1.082, H27 1.081
O12: C10 1.429, C11 1.440

Angles: C1–C2–C3 113°, C1–C2–O6 109°, C3–C2–O6 107°, C2–C3–C4 115°, C3–C4–N5 112°, C2–O6–C7 117°, O6–C7–O8 125°, O6–C7–C9 111°, O8–C7–C9 124°, C7–C9–C10 111°, C9–C10–C11 123°, C9–C10–O12 116°, C11–C10–O12 60°, C10–C11–O12 59°, C10–O12–C11 61°

C2 [C@H]: H16, C3, O6 anticlockwise seen from C1

C[C@H]1CO[C@H](OP(=O)(O)O)C1

atom	x (Å)	y (Å)	z (Å)
C1	2.487	1.490	-0.861
C2	1.331	0.619	-0.409
C3	0.950	0.828	1.051
O4	-0.460	0.537	1.152
C5	-0.991	0.311	-0.137
O6	-1.065	-1.094	-0.390
P7	-2.093	-1.922	0.504
O8	-3.463	-1.436	0.435
O9	-1.871	-3.393	-0.003
O10	-1.414	-1.971	1.920
C11	0.001	0.909	-1.103
H12	2.246	2.547	-0.734
H13	2.716	1.318	-1.911
H14	3.388	1.280	-0.286
H15	1.576	-0.433	-0.562
H16	1.097	1.867	1.353
H17	1.490	0.178	1.737
H18	-1.999	0.723	-0.160
H19	-2.661	-3.712	-0.446
H20	-1.016	-1.107	2.111
H21	-0.087	0.472	-2.094
H22	-0.165	1.985	-1.166

Bonds of each atom but hydrogen, with their lengths:
C1: C2 1.516, H12 1.092, H13 1.088, H14 1.089
C2: C1 1.516, C3 1.523, C11 1.528, H15 1.091
C3: C2 1.523, O4 1.443, H16 1.092, H17 1.088
O4: C3 1.443, C5 1.412
C5: O4 1.412, O6 1.430, C11 1.508, H18 1.089
O6: C5 1.430, P7 1.594
P7: O6 1.594, O8 1.455, O9 1.572, O10 1.571
O8: P7 1.455
O9: P7 1.572, H19 0.960
O10: P7 1.571, H20 0.970
C11: C2 1.528, C5 1.508, H21 1.087, H22 1.091

Angles: C1–C2–C3 113°, C1–C2–C11 115°, C3–C2–C11 101°, C2–C3–O4 106°, C3–O4–C5 110°, O4–C5–O6 110°, O4–C5–C11 106°, O6–C5–C11 108°, C5–O6–P7 116°, O6–P7–O8 114°, O6–P7–O9 102°, O6–P7–O10 104°, O8–P7–O9 115°, O8–P7–O10 117°, O9–P7–O10 102°, C2–C11–C5 102°

C5 [C@H]: H18, O6, C11 anticlockwise seen from O4

C/C(Br)=C/S

atom	x (Å)	y (Å)	z (Å)
C1	0.689	-0.894	-1.002
C2	0.067	0.182	-0.179
Br3	0.204	1.915	-0.932
C4	-0.543	-0.011	0.993
S5	-1.313	1.126	2.064
H6	0.574	-1.855	-0.502
H7	1.751	-0.701	-1.154
H8	0.219	-0.951	-1.984
H9	-0.588	-1.028	1.364
H10	-1.060	2.218	1.331

Bonds of each atom but hydrogen, with their lengths:
C1: C2 1.491, H6 1.089, H7 1.090, H8 1.090
C2: C1 1.491, Br3 1.894, C4 1.335
Br3: C2 1.894
C4: C2 1.335, S5 1.741, H9 1.083
S5: C4 1.741, H10 1.339

Angles: C1–C2–Br3 114°, C1–C2–C4 125°, Br3–C2–C4 121°, C2–C4–S5 130°

C2=C4 Z: Br3 and S5 on the same side